# Calculated vibrations (isolated molecules, harmonic)

## CP(C)/C=C\N=[N+]=[N-], C4H8N3P

Harmonic vibrations (cm^-1): 36, 79, 96, 189, 198, 207, 226, 236, 267, 461, 541, 568, 666, 680, 705, 728, 733, 831, 894, 925, 932, 971, 1009, 1212, 1311, 1313, 1328, 1384, 1466, 1470, 1478, 1484, 1638, 2184, 3029, 3033, 3118, 3119, 3128, 3141, 3154, 3177
Zero-point energy: 76.3 kcal/mol
Entropy at 298.15 K (vibrations below 60 cm^-1 counted as 60): 408.8 J/(mol K)
Rotational constants (GHz): 4.924, 0.780, 0.715

## CS(=O)(=O)/C=C\N=[N+]=[N-], C3H5N3O2S

Harmonic vibrations (cm^-1): 46, 96, 101, 208, 211, 229, 271, 343, 410, 472, 528, 552, 590, 685, 708, 738, 824, 947, 978, 980, 1030, 1172, 1214, 1311, 1350, 1382, 1397, 1459, 1467, 1657, 2194, 3061, 3162, 3166, 3181, 3231
Zero-point energy: 59.1 kcal/mol
Entropy at 298.15 K (vibrations below 60 cm^-1 counted as 60): 399.6 J/(mol K)
Rotational constants (GHz): 3.754, 0.741, 0.715

## C[S@](=O)/C=C\N=[N+]=[N-], C3H5N3OS

Harmonic vibrations (cm^-1): 38, 84, 99, 206, 230, 238, 308, 342, 472, 543, 553, 668, 683, 715, 777, 927, 953, 971, 1008, 1114, 1187, 1308, 1324, 1371, 1455, 1470, 1653, 2189, 3044, 3155, 3158, 3167, 3209
Zero-point energy: 55.2 kcal/mol
Entropy at 298.15 K (vibrations below 60 cm^-1 counted as 60): 390.4 J/(mol K)
Rotational constants (GHz): 5.277, 0.797, 0.750

## N#CC/C=C/N=[N+]=[N-], C4H4N4

Harmonic vibrations (cm^-1): 72, 86, 155, 180, 248, 340, 358, 416, 541, 623, 692, 788, 884, 958, 965, 1048, 1070, 1241, 1283, 1328, 1348, 1372, 1477, 1717, 2188, 2303, 3051, 3086, 3165, 3193
Zero-point energy: 51.7 kcal/mol
Entropy at 298.15 K (vibrations below 60 cm^-1 counted as 60): 371.2 J/(mol K)
Rotational constants (GHz): 4.913, 0.974, 0.817

## N#CC/C=C\N=[N+]=[N-], C4H4N4

Harmonic vibrations (cm^-1): 29, 83, 134, 183, 250, 354, 409, 539, 555, 607, 663, 740, 926, 940, 949, 988, 1101, 1233, 1267, 1313, 1326, 1429, 1474, 1707, 2191, 2299, 3058, 3120, 3178, 3213
Zero-point energy: 51.8 kcal/mol
Entropy at 298.15 K (vibrations below 60 cm^-1 counted as 60): 370.9 J/(mol K)
Rotational constants (GHz): 8.007, 0.805, 0.775

## N#Cc1ccc(/C=C/N=[N+]=[N-])cc1, C9H6N4

Harmonic vibrations (cm^-1): 19, 68, 80, 122, 144, 172, 228, 283, 300, 405, 417, 472, 502, 536, 550, 555, 653, 679, 732, 746, 825, 845, 862, 870, 950, 977, 988, 1037, 1062, 1133, 1198, 1227, 1229, 1292, 1314, 1331, 1344, 1363, 1443, 1548, 1602, 1656, 1690, 2181, 2279, 3168, 3177, 3188, 3194, 3211, 3212
Zero-point energy: 84.4 kcal/mol
Entropy at 298.15 K (vibrations below 60 cm^-1 counted as 60): 443.5 J/(mol K)
Rotational constants (GHz): 3.763, 0.274, 0.256